Bond dissociation enthalpy by substituent, calculated (isolated molecules, 298.15 K, from a machine-learned potential, ±0.6 kcal/mol)

substituent: molecule | product | bond dissociation enthalpy (kcal/mol)
- isopropyl: CC(C)CSSCC(=O)O | [CH2]C(C)C + O=C(O)CS[S] | 62.1
- 4-nitrophenyl: O=C(O)CSSCc1ccc([N+](=O)[O-])cc1 | O=C(O)CS[S] + [CH2]c1ccc([N+](=O)[O-])cc1 | 50.0
- methylsulfinyl: CS(=O)CSSCC(=O)O | [CH2]S(C)=O + O=C(O)CS[S] | 61.8
- methyl: CCSSCC(=O)O | [CH2]C + O=C(O)CS[S] | 61.0
- methylsulfonyl: CS(=O)(=O)CSSCC(=O)O | [CH2]S(C)(=O)=O + O=C(O)CS[S] | 63.2
- H: CSSCC(=O)O | [CH3] + O=C(O)CS[S] | 60.7

- methylsulfonyl: CC(=O)Nc1ccc2cccc(S(C)(=O)=O)c2c1 | CC(=O)Nc1[c]c2c(S(C)(=O)=O)cccc2cc1 + [H] | 112.3
- methylthio: CSc1cccc2ccc(NC(C)=O)cc12 | CSc1cccc2ccc(NC(C)=O)[c]c12 + [H] | 112.7
- methoxy: COc1cccc2ccc(NC(C)=O)cc12 | COc1cccc2ccc(NC(C)=O)[c]c12 + [H] | 114.3
- acetyl: CC(=O)Nc1ccc2cccc(C(C)=O)c2c1 | CC(=O)Nc1[c]c2c(C(C)=O)cccc2cc1 + [H] | 111.4
- ethyl: CCc1cccc2ccc(NC(C)=O)cc12 | CCc1cccc2ccc(NC(C)=O)[c]c12 + [H] | 112.2
- carboxy: CC(=O)Nc1ccc2cccc(C(=O)O)c2c1 | CC(=O)Nc1[c]c2c(C(=O)O)cccc2cc1 + [H] | 112.6
- cyclopropyl: CC(=O)Nc1ccc2cccc(C3CC3)c2c1 | CC(=O)Nc1[c]c2c(C3CC3)cccc2cc1 + [H] | 113.2
- acetoxy: CC(=O)Nc1ccc2cccc(OC(C)=O)c2c1 | CC(=O)Nc1[c]c2c(OC(C)=O)cccc2cc1 + [H] | 113.0
- cyano: CC(=O)Nc1ccc2cccc(C#N)c2c1 | CC(=O)Nc1[c]c2c(C#N)cccc2cc1 + [H] | 114.7
- acetamido: CC(=O)Nc1ccc2cccc(NC(C)=O)c2c1 | CC(=O)Nc1[c]c2c(NC(C)=O)cccc2cc1 + [H] | 109.3
- methoxycarbonyl: COC(=O)c1cccc2ccc(NC(C)=O)cc12 | COC(=O)c1cccc2ccc(NC(C)=O)[c]c12 + [H] | 112.4
- carbamoyl: CC(=O)Nc1ccc2cccc(C(N)=O)c2c1 | CC(=O)Nc1[c]c2c(C(N)=O)cccc2cc1 + [H] | 108.1

- 4-cyanophenyl: CC(C(=O)O)c1ccc(C#N)cc1 | CC(C([O])=O)c1ccc(C#N)cc1 + [H] | 110.3
- benzyl: CC(Cc1ccccc1)C(=O)O | CC(Cc1ccccc1)C([O])=O + [H] | 109.5
- cyanomethyl: CC(CC#N)C(=O)O | CC(CC#N)C([O])=O + [H] | 110.9
- carbamoyl: CC(C(N)=O)C(=O)O | CC(C(N)=O)C([O])=O + [H] | 110.6
- carboxymethyl: CC(CC(=O)O)C(=O)O | CC(CC(=O)O)C([O])=O + [H] | 110.2
- 4-chlorophenyl: CC(C(=O)O)c1ccc(Cl)cc1 | CC(C([O])=O)c1ccc(Cl)cc1 + [H] | 109.9
- methylsulfonyl: CC(C(=O)O)S(C)(=O)=O | CC(C([O])=O)S(C)(=O)=O + [H] | 111.3
- H: CCC(=O)O | CCC([O])=O + [H] | 109.7
- chloro: CC(Cl)C(=O)O | CC(Cl)C([O])=O + [H] | 109.9
- 4-(trifluoromethyl)phenyl: CC(C(=O)O)c1ccc(C(F)(F)F)cc1 | CC(C([O])=O)c1ccc(C(F)(F)F)cc1 + [H] | 110.3
- bromo: CC(Br)C(=O)O | CC(Br)C([O])=O + [H] | 110.1
- 4-methylphenyl: Cc1ccc(C(C)C(=O)O)cc1 | Cc1ccc(C(C)C([O])=O)cc1 + [H] | 109.5